Electron affinities of radicals (calculated, isolated molecules, 298.15 K, from a machine-learned potential, ±2 kJ/mol):

radical	anion	electron affinity (kJ/mol)
COc1ncccc1C([NH])=O	COc1ncccc1C([NH-])=O	286
[C]#CCCOCOCCCO	[C-]#CCCOCOCCCO	306
C#CCCOCOCCC[O]	C#CCCOCOCCC[O-]	223
[CH2]S(=O)(=O)Oc1cccc(CN(C)C)c1	[CH2-]S(=O)(=O)Oc1cccc(CN(C)C)c1	260
[O]CCCCCS	[O-]CCCCCS	195
OCCCCC[S]	OCCCCC[S-]	210
COC(=O)c1ccc2c([NH])c[nH]c2c1	COC(=O)c1ccc2c([NH-])c[nH]c2c1	126
COC(=O)c1ccc2c(c1)[N]C=C2N	COC(=O)c1ccc2c(N)c[n-]c2c1	212
CSC[N]C(=O)COC(C)=O	CSC[N-]C(=O)COC(C)=O	305
CSCNC(=O)[CH]OC(C)=O	CSCNC(=O)[CH-]OC(C)=O	177
[CH2]C(=O)OCC(=O)NCSC	[CH2-]C(=O)OCC(=O)NCSC	238